Calculated conformers (gas phase, atoms numbered as in the SMILES, hydrogens last, from a machine-learned potential, ±0.4 kJ/mol)

O=CCC(=O)/C=C\Br:

conformer,shape,relative energy (kJ/mol)
1,O1-C2-C3-C4 9°; C2-C3-C4-O5 -113°; C3-C4-C6-C7 10°,0.0
2,O1-C2-C3-C4 127°; C2-C3-C4-O5 -4°; C3-C4-C6-C7 -1°,0.7
3,O1-C2-C3-C4 142°; C2-C3-C4-O5 66°; C3-C4-C6-C7 38°,1.8
4,O1-C2-C3-C4 134°; C2-C3-C4-O5 60°; C3-C4-C6-C7 -177°,3.3
5,O1-C2-C3-C4 6°; C2-C3-C4-O5 116°; C3-C4-C6-C7 -160°,4.6

CC(=O)Cc1ccc(CC(C)=O)[nH]1:

conformer,shape,relative energy (kJ/mol)
1,C1-C2-C4-C5 -93°; C2-C4-C5-C6 122°; C7-C8-C9-C10 122°; C8-C9-C10-C11 -96°,0.0
2,C1-C2-C4-C5 -88°; C2-C4-C5-C6 119°; C7-C8-C9-C10 119°; C8-C9-C10-C11 -88°,0.1
3,C1-C2-C4-C5 -86°; C2-C4-C5-C6 121°; C7-C8-C9-C10 125°; C8-C9-C10-C11 -106°,0.2
4,C1-C2-C4-C5 -88°; C2-C4-C5-C6 119°; C7-C8-C9-C10 -126°; C8-C9-C10-C11 100°,0.6
5,C1-C2-C4-C5 63°; C2-C4-C5-C6 -114°; C7-C8-C9-C10 144°; C8-C9-C10-C11 -150°; hydrogen bond N13-H···O12 2.16 Å,1.4

CCCC(C)(C)[C@@H]1CCCO1:

conformer,shape,relative energy (kJ/mol)
1,C1-C2-C3-C4 -177°; C2-C3-C4-C5 -57°; C3-C4-C7-C8 -59°,0.0
2,C1-C2-C3-C4 -177°; C2-C3-C4-C5 63°; C3-C4-C7-C8 -57°,0.2
3,C1-C2-C3-C4 179°; C2-C3-C4-C5 60°; C3-C4-C7-C8 56°,0.7
4,C1-C2-C3-C4 -178°; C2-C3-C4-C5 58°; C3-C4-C7-C8 -168°,3.3
5,C1-C2-C3-C4 177°; C2-C3-C4-C5 -51°; C3-C4-C7-C8 53°,4.0

COC(=O)[C@@H]1S[C@@H](C(=O)CC(F)(F)F)CCC[C@@]1(C)C(F)(F)F:

conformer,shape,relative energy (kJ/mol)
1,C1-O2-C3-O4 3°; O2-C3-C5-S6 -128°; S6-C7-C8-O9 98°; C7-C8-C10-C11 -88°; C8-C10-C11-F12 -60°,0.0
2,C1-O2-C3-O4 2°; O2-C3-C5-S6 -120°; S6-C7-C8-O9 100°; C7-C8-C10-C11 -89°; C8-C10-C11-F12 -61°,1.6
3,C1-O2-C3-O4 2°; O2-C3-C5-S6 -119°; S6-C7-C8-O9 103°; C7-C8-C10-C11 163°; C8-C10-C11-F12 65°,4.1
4,C1-O2-C3-O4 -2°; O2-C3-C5-S6 67°; S6-C7-C8-O9 120°; C7-C8-C10-C11 -140°; C8-C10-C11-F12 172°,7.7
5,C1-O2-C3-O4 -1°; O2-C3-C5-S6 57°; S6-C7-C8-O9 98°; C7-C8-C10-C11 173°; C8-C10-C11-F12 -179°,9.2

COC(=O)[C@@H]1S[C@@H](C(=O)CC(F)(F)F)CCC[C@]1(C)C(F)(F)F:

conformer,shape,relative energy (kJ/mol)
1,C1-O2-C3-O4 4°; O2-C3-C5-S6 -151°; S6-C7-C8-O9 100°; C7-C8-C10-C11 -90°; C8-C10-C11-F12 60°,0.0
2,C1-O2-C3-O4 2°; O2-C3-C5-S6 -153°; S6-C7-C8-O9 110°; C7-C8-C10-C11 138°; C8-C10-C11-F12 -52°,0.1
3,C1-O2-C3-O4 0°; O2-C3-C5-S6 -107°; S6-C7-C8-O9 99°; C7-C8-C10-C11 169°; C8-C10-C11-F12 -58°,0.1
4,C1-O2-C3-O4 -3°; O2-C3-C5-S6 73°; S6-C7-C8-O9 105°; C7-C8-C10-C11 178°; C8-C10-C11-F12 -60°,12.1

COC(=O)[C@@H]1S[C@H](C(=O)CC(F)(F)F)CCC[C@@]1(C)C(F)(F)F:

conformer,shape,relative energy (kJ/mol)
1,C1-O2-C3-O4 1°; O2-C3-C5-S6 -113°; S6-C7-C8-O9 -103°; C7-C8-C10-C11 91°; C8-C10-C11-F12 -59°,0.0
2,C1-O2-C3-O4 1°; O2-C3-C5-S6 -113°; S6-C7-C8-O9 -100°; C7-C8-C10-C11 -168°; C8-C10-C11-F12 177°,3.9
3,C1-O2-C3-O4 1°; O2-C3-C5-S6 -112°; S6-C7-C8-O9 -122°; C7-C8-C10-C11 148°; C8-C10-C11-F12 -173°,4.0
4,C1-O2-C3-O4 2°; O2-C3-C5-S6 -115°; S6-C7-C8-O9 143°; C7-C8-C10-C11 -162°; C8-C10-C11-F12 57°,7.5
5,C1-O2-C3-O4 0°; O2-C3-C5-S6 -111°; S6-C7-C8-O9 -73°; C7-C8-C10-C11 -64°; C8-C10-C11-F12 -55°,8.0